**Computed bonds broken and formed (gas phase, 298.15 K, bond dissociation enthalpies in kJ/mol, from a machine-learned potential, ±1.8 kJ/mol)**

C=CC(C)=N + OO → C=CO + CC(=N)O
Broken: C-C in C=CC(C)=N 422.0, O-O in OO 209.5
Formed: C-O in C=CO 458.8, C-O in CC(=N)O 451.0
ΔH = 631.5 - 909.8 = -278.3 kJ/mol

C=CCC(=N)OC + S → C=CS + COC(C)=N
Broken: C-C in C=CCC(=N)OC 396.4, S-H in S 380.5
Formed: C-S in C=CS 360.7, C-H in COC(C)=N 402.7
ΔH = 776.9 - 763.4 = 13.5 kJ/mol

C=CCC(C)=N + Cl → C=CCl + CC(C)=N
Broken: C-C in C=CCC(C)=N 383.4, Cl-H in Cl 431.1
Formed: C-Cl in C=CCl 396.0, C-H in CC(C)=N 391.1
ΔH = 814.5 - 787.1 = 27.4 kJ/mol

CC#CC(C)=N + Cl → CC#CCl + CC=N
Broken: C-C in CC#CC(C)=N 513.4, Cl-H in Cl 431.1
Formed: C-Cl in CC#CCl 458.8, C-H in CC=N 397.1
ΔH = 944.5 - 855.9 = 88.6 kJ/mol

CC#CCC(=N)C#N + O → CC#CCC(=N)O + C#N
Broken: C-C in CC#CCC(=N)C#N 481.5, O-H in O 496.4
Formed: C-O in CC#CCC(=N)O 462.5, C-H in C#N 528.3
ΔH = 977.9 - 990.8 = -12.9 kJ/mol